# Calculated reaction energies (gas phase, 298.15 K, from a machine-learned potential, ±3 kJ/mol)

reaction,ΔH (kJ/mol),ΔG (kJ/mol)
O=S(=O)(CBr)NCCO ⇌ O=CCNS(=O)(=O)CBr + [H][H],79,44
O=S(=O)(CBr)NCCO + C ⇌ CCO + CNS(=O)(=O)CBr,23,13
O=S(=O)(CBr)NCCO + ClCl ⇌ O=S(=O)(CBr)NC(Cl)CO + Cl,-129,-124
O=S(=O)(CBr)NCCO + C ⇌ CCNS(=O)(=O)CBr + CO,27,18
O=S(=O)(CBr)NCCO + ClCl ⇌ O=S(=O)(CBr)NCC(O)Cl + Cl,-141,-136
O=S(=O)(CBr)NCCO + Cl ⇌ O=S(=O)(CCl)NCCO + Br,10,14
O=S(=O)(CBr)NCCO ⇌ C=CNS(=O)(=O)CBr + O,31,-15
O=S(=O)(CBr)NCCO + N ⇌ NCS(=O)(=O)NCCO + Br,-5,0
CN(C)C(C=O)CO + C ⇌ CC=O + CN(C)CCO,6,-4
CN(C)C(C=O)CO + ClCl ⇌ CN(C)C(C=O)C(O)Cl + Cl,-137,-133
CN(C)C(C=O)CO + C#N ⇌ CN(C)C(CO)C(O)C#N,-62,-14
CN(C)C(C=O)CO + C ⇌ C=O + CC(CO)N(C)C,34,30
CN(C)C(C=O)CO + CO ⇌ COC(O)C(CO)N(C)C,-57,-1
CN(C)C(C=O)CO + [H][H] ⇌ CN(C)C(CO)CO,-80,-39
CN(C)C(C=O)CO + CN ⇌ CN=CC(CO)N(C)C + O,-26,-19
CN(C)C(C=O)CO + NO ⇌ CN(C)C(C=NO)CO + O,-58,-53
OCCN1CCCC1C(F)(F)F ⇌ O=CCN1CCCC1C(F)(F)F + [H][H],76,36
OCCN1CCCC1C(F)(F)F ⇌ C=CN1CCCC1C(F)(F)F + O,11,-37
OCCN1CCCC1C(F)(F)F + ClCl ⇌ OCCN1CCC(Cl)C1C(F)(F)F + Cl,-120,-117
OCCN1CCCC1C(F)(F)F + C ⇌ CCO + CN1CCCC1C(F)(F)F,16,4
OCCN1CCCC1C(F)(F)F + ClCl ⇌ OCCN1CCCC1(Cl)C(F)(F)F + Cl,-130,-129
OCCN1CCCC1C(F)(F)F + C ⇌ CCN1CCCC1C(F)(F)F + CO,27,18
FC(F)(F)c1ccc(C(Cl)Cl)cc1 + ClCl ⇌ FC(F)(F)c1ccc(C(Cl)Cl)c(Cl)c1 + Cl,-114,-111
FC(F)(F)c1ccc(C(Cl)Cl)cc1 + C ⇌ Cc1ccc(C(Cl)Cl)cc1 + FC(F)F,18,7
FC(F)(F)c1ccc(C(Cl)Cl)cc1 + O[N+](=O)[O-] ⇌ O=[N+]([O-])c1cc(C(F)(F)F)ccc1C(Cl)Cl + O,-98,-91
FC(F)(F)c1ccc(C(Cl)Cl)cc1 + ClCl ⇌ FC(F)(F)c1ccc(C(Cl)Cl)cc1Cl + Cl,-107,-103
FC(F)(F)c1ccc(C(Cl)Cl)cc1 + C ⇌ Cc1ccc(C(F)(F)F)cc1 + ClCCl,13,2
FC(F)(F)c1ccc(C(Cl)Cl)cc1 + O[N+](=O)[O-] ⇌ O=[N+]([O-])c1cc(C(Cl)Cl)ccc1C(F)(F)F + O,-87,-79
FC(F)(F)c1ccc(C(Cl)Cl)cc1 + ClCl ⇌ FC(F)(F)c1ccc(C(Cl)(Cl)Cl)cc1 + Cl,-91,-86
FC(F)(F)c1ccc(C(Cl)Cl)cc1 + O ⇌ OC(Cl)c1ccc(C(F)(F)F)cc1 + Cl,-6,-4
C#Cc1ccc2ccc(C3CC3)cc2n1 + ClCl ⇌ C#Cc1ccc2ccc(C3(Cl)CC3)cc2n1 + Cl,-117,-115
C#Cc1ccc2ccc(C3CC3)cc2n1 + ClCl ⇌ C#Cc1ccc2ccc(C3CC3Cl)cc2n1 + Cl,-117,-115
C#Cc1ccc2ccc(C3CC3)cc2n1 + ClCl ⇌ C#Cc1nc2cc(C3CC3)ccc2cc1Cl + Cl,-114,-112
C#Cc1ccc2ccc(C3CC3)cc2n1 + [H][H] ⇌ C#Cc1ccc2ccc(C(C)C)cc2n1,-153,-120
C#Cc1ccc2ccc(C3CC3)cc2n1 + O[N+](=O)[O-] ⇌ C#Cc1ccc2c([N+](=O)[O-])cc(C3CC3)cc2n1 + O,-113,-108
C#Cc1ccc2ccc(C3CC3)cc2n1 + O[N+](=O)[O-] ⇌ C#Cc1ccc2ccc(C3CC3)c([N+](=O)[O-])c2n1 + O,-100,-96
C#Cc1ccc2ccc(C3CC3)cc2n1 + [H][H] ⇌ C=Cc1ccc2ccc(C3CC3)cc2n1,-183,-146
C#Cc1ccc2ccc(C3CC3)cc2n1 + ClCl ⇌ C#Cc1ccc2cc(Cl)c(C3CC3)cc2n1 + Cl,-120,-118
CC(=O)c1cccc(NCC(C)(C)C)c1 + CN ⇌ CN=C(C)c1cccc(NCC(C)(C)C)c1 + O,4,7
CC(=O)c1cccc(NCC(C)(C)C)c1 + O[N+](=O)[O-] ⇌ CC(=O)c1ccc([N+](=O)[O-])c(NCC(C)(C)C)c1 + O,-136,-129
CC(=O)c1cccc(NCC(C)(C)C)c1 + C#N ⇌ CC(C)(C)CNc1cccc(C(C)(O)C#N)c1,-32,16
CC(=O)c1cccc(NCC(C)(C)C)c1 + ClCl ⇌ CC(=O)c1cc(Cl)cc(NCC(C)(C)C)c1 + Cl,-123,-122
CC(=O)c1cccc(NCC(C)(C)C)c1 + NO ⇌ CC(=NO)c1cccc(NCC(C)(C)C)c1 + O,-39,-35
CC(=O)c1cccc(NCC(C)(C)C)c1 + C ⇌ CC(C)(C)C + CNc1cccc(C(C)=O)c1,16,11
CC(=O)c1cccc(NCC(C)(C)C)c1 + [H][H] ⇌ CC(O)c1cccc(NCC(C)(C)C)c1,-48,-13
CC(=O)c1cccc(NCC(C)(C)C)c1 + O[N+](=O)[O-] ⇌ CC(=O)c1cc(NCC(C)(C)C)ccc1[N+](=O)[O-] + O,-112,-107